## Proton affinities (computed, isolated molecules, 298.15 K, ±0.02 eV)

### O=C(O)CCC(=O)C(O)CC(=O)O

ion formed: atom, proton affinity (eV)
O=C(O)CCC(=[OH+])C(O)CC(=O)O: O, 9.173
O=C(O)CCC(=O)C(O)CC(O)=[OH+]: O, 9.035

### O=CC(O)C(=O)CF

O=C(CF)C(O)C=[OH+]: O, 8.167
O=CC(O)C(=[OH+])CF: O, 8.132
O=CC([OH2+])C(=O)CF: O, 8.092

### C=C(C)C(O)C(O)C=O

C=C(C)C(O)C(O)C=[OH+]: O, 8.524
C=C(C)C(O)C([OH2+])C=O: O, 8.412
C=C(C)C([OH2+])C(O)C=O: O, 8.396